A molecule relaxed and distorted: calculated positions (pm); atoms in the order of the SMILES, hydrogens last

COC(=O)Cc1cccc(N[N+](=O)[O-])c1:

Relaxed:
atom,x (pm),y (pm),z (pm)
C1,-331.8,143.9,-216.3
O2,-189.1,156.2,-211.8
C3,-123.6,39.3,-208.9
O4,-178.0,-68.2,-212.0
C5,25.5,59.1,-196.2
C6,66.7,45.5,-51.5
C7,117.4,153.9,19.1
C8,153.3,139.9,152.9
C9,137.7,18.6,218.3
C10,88.3,-90.2,147.0
N11,63.7,-214.9,210.1
N12,168.0,-284.4,271.0
O13,261.8,-220.6,314.0
O14,151.2,-404.8,279.4
C15,53.2,-77.3,13.1
H16,-367.6,90.6,-128.8
H17,-369.6,245.5,-217.6
H18,-362.2,90.3,-305.7
H19,73.5,-17.6,-256.6
H20,53.1,157.4,-233.9
H21,128.8,249.4,-30.4
H22,192.3,224.8,207.0
H23,163.6,7.8,322.3
H24,10.2,-282.2,157.1
H25,13.7,-162.3,-41.3

1488 zJ higher:
atom,x (pm),y (pm),z (pm)
C1,-329.7,149.4,-215.8
O2,-178.3,152.4,-199.6
C3,-118.3,43.1,-221.0
O4,-176.4,-60.9,-230.7
C5,19.1,47.9,-187.5
C6,67.6,55.3,-39.8
C7,124.4,149.4,32.6
C8,159.1,127.5,150.4
C9,127.1,16.0,224.1
C10,93.0,-94.8,150.5
N11,44.1,-231.1,226.0
N12,162.3,-275.5,292.5
O13,269.3,-224.7,318.6
O14,156.3,-415.6,270.3
C15,53.6,-77.7,4.7
H16,-361.6,82.3,-136.5
H17,-371.2,237.0,-208.6
H18,-359.8,106.0,-312.6
H19,100.4,-12.3,-262.7
H20,51.9,169.1,-247.5
H21,124.4,261.3,-17.1
H22,193.4,235.9,197.4
H23,160.3,12.6,336.6
H24,17.9,-282.0,170.5
H25,29.5,-168.8,-29.7